**Bond dissociation enthalpy by substituent (computed, gas phase, 298.15 K, machine-learned potential, ±0.5 kcal/mol)**

substituent     molecule                 product                        bond dissociation enthalpy (kcal/mol)
nitro           O=C(NCCl)NC[N+](=O)[O-]  O=[C]NC[N+](=O)[O-] + [NH]CCl  97.1
hydroxy         O=C(NCO)NCCl             O=[C]NCO + [NH]CCl             96.5
methoxy         COCNC(=O)NCCl            COCN[C]=O + [NH]CCl            94.8
tert-butyl      CC(C)(C)CNC(=O)NCCl      CC(C)(C)CN[C]=O + [NH]CCl      94.4
cyclopropyl     O=C(NCCl)NCC1CC1         O=[C]NCC1CC1 + [NH]CCl         94.4
carbamoyl       NC(=O)CNC(=O)NCCl        NC(=O)CN[C]=O + [NH]CCl        95.4
dimethylamino   CN(C)CNC(=O)NCCl         CN(C)CN[C]=O + [NH]CCl         95.5
H               CNC(=O)NCCl              CN[C]=O + [NH]CCl              94.2
fluoro          O=C(NCF)NCCl             O=[C]NCF + [NH]CCl             95.7
methylthio      CSCNC(=O)NCCl            CSCN[C]=O + [NH]CCl            94.4
methylsulfonyl  CS(=O)(=O)CNC(=O)NCCl    CS(=O)(=O)CN[C]=O + [NH]CCl    97.0
amino           NCNC(=O)NCCl             NCN[C]=O + [NH]CCl             94.2